Enthalpies of isomers (calculated, gas phase, 298.15 K):

C9H10F3NO2 (±0.2 kcal/mol)

isomer,relative enthalpy (kcal/mol)
OC[C@@H]1Cc2ncoc2C[C@@H]1C(F)(F)F,0.9
OC[C@@H]1Cc2ncoc2C[C@H]1C(F)(F)F,0.0

C7H17BrN4 (±0.2 kcal/mol)

isomer,relative enthalpy (kcal/mol)
NC[C@@]1(N)C[C@H](Br)C[C@H](NN)C1,4.4
NC[C@@]1(N)C[C@H](Br)C[C@@H](NN)C1,2.6
NC[C@@]1(N)C[C@@H](Br)C[C@H](NN)C1,0.1
NC[C@@]1(N)C[C@@H](Br)C[C@@H](NN)C1,0.0

C16H18N2O2S (±0.3 kcal/mol)

isomer,relative enthalpy (kcal/mol)
C=C[C@@H]1C[C@@H](C#N)C[C@@H](C(=O)Nc2ccccc2OC)S1,3.0
C=C[C@@H]1C[C@H](C#N)C[C@H](C(=O)Nc2ccccc2OC)S1,2.2
C=C[C@@H]1C[C@@H](C#N)C[C@H](C(=O)Nc2ccccc2OC)S1,1.6
C=C[C@@H]1C[C@H](C#N)C[C@@H](C(=O)Nc2ccccc2OC)S1,0.0

C7H6N2O2 (±0.5 kcal/mol)

isomer,relative enthalpy (kcal/mol)
O=CCC(=O)c1ccnnc1,32.6
C=COC(=O)c1cccnn1,32.3
C=C(C(=O)O)c1cccnn1,16.8
COc1ccc(C(=O)C#N)[nH]1,16.3
COC(=O)n1cccc1C#N,0.0